**Conformers (calculated, gas phase, atoms numbered as in the SMILES, hydrogens last, ±0.4 kJ/mol)**

C[C@@H]1CC[C@](C=O)(S(N)(=O)=O)SO[C@]1(C)Br

conformer,shape,relative energy (kJ/mol)
1,C4-C5-C6-O7 99°; C4-C5-S8-N9 -66°; C5-S8-N9-H26 74°,0.0
2,C4-C5-C6-O7 157°; C4-C5-S8-N9 -169°; C5-S8-N9-H26 70°,1.2
3,C4-C5-C6-O7 -4°; C4-C5-S8-N9 -60°; C5-S8-N9-H26 -101°,1.5
4,C4-C5-C6-O7 13°; C4-C5-S8-N9 -160°; C5-S8-N9-H26 113°,2.3
5,C4-C5-C6-O7 -9°; C4-C5-S8-N9 67°; C5-S8-N9-H26 114°,5.4

C=CCc1cc([C@@H](O)CN)sc1[C@@H](C)Cl

conformer,shape,relative energy (kJ/mol)
1,C1-C2-C3-C4 124°; C2-C3-C4-C5 104°; C5-C6-C7-O8 8°; C6-C7-O8-H23 85°; C6-C7-C9-N10 -67°; hydrogen bond O8-H···N10 2.17 Å,0.0
2,C1-C2-C3-C4 -4°; C2-C3-C4-C5 -97°; C5-C6-C7-O8 149°; C6-C7-O8-H23 159°; C6-C7-C9-N10 -173°; hydrogen bond O8-H···N10 2.13 Å,5.2
3,C1-C2-C3-C4 2°; C2-C3-C4-C5 96°; C5-C6-C7-O8 129°; C6-C7-O8-H23 -55°; C6-C7-C9-N10 174°,6.3
4,C1-C2-C3-C4 10°; C2-C3-C4-C5 70°; C5-C6-C7-O8 148°; C6-C7-O8-H23 158°; C6-C7-C9-N10 -174°; hydrogen bond O8-H···N10 2.14 Å,9.3
5,C1-C2-C3-C4 124°; C2-C3-C4-C5 106°; C5-C6-C7-O8 128°; C6-C7-O8-H23 -49°; C6-C7-C9-N10 59°,10.1

C=CCc1cc([C@@H](O)CN)sc1[C@H](C)Cl

conformer,shape,relative energy (kJ/mol)
1,C1-C2-C3-C4 -117°; C2-C3-C4-C5 68°; C5-C6-C7-O8 -172°; C6-C7-O8-H23 86°; C6-C7-C9-N10 -69°; hydrogen bond O8-H···N10 2.15 Å,0.0
2,C1-C2-C3-C4 -1°; C2-C3-C4-C5 -96°; C5-C6-C7-O8 -8°; C6-C7-O8-H23 160°; C6-C7-C9-N10 -174°; hydrogen bond O8-H···N10 2.15 Å,1.3
3,C1-C2-C3-C4 118°; C2-C3-C4-C5 -61°; C5-C6-C7-O8 -175°; C6-C7-O8-H23 86°; C6-C7-C9-N10 -70°; hydrogen bond O8-H···N10 2.14 Å,1.9
4,C1-C2-C3-C4 127°; C2-C3-C4-C5 111°; C5-C6-C7-O8 146°; C6-C7-O8-H23 158°; C6-C7-C9-N10 -174°; hydrogen bond O8-H···N10 2.13 Å,4.7
5,C1-C2-C3-C4 117°; C2-C3-C4-C5 -75°; C5-C6-C7-O8 -17°; C6-C7-O8-H23 159°; C6-C7-C9-N10 -173°; hydrogen bond O8-H···N10 2.15 Å,5.6